Bond lengths and angles of O=CC[C@H](Cc1ccc(Cl)cc1)[C@@H]1CO1 (calculated, gas phase, atoms numbered as in the SMILES, hydrogens last):

bond: length (Å)
O1=C2: 1.207
C2-C3: 1.504
C3-C4: 1.523
C4-C5: 1.540
C5-C6: 1.505
C6:C7: 1.395
C7:C8: 1.390
C8:C9: 1.387
C9-Cl10: 1.732
C9:C11: 1.389
C11:C12: 1.390
C4-C13: 1.507
C13-C14: 1.458
C14-O15: 1.435
C12:C6: 1.397
O15-C13: 1.430

angle: value (degrees)
O1-C2-C3: 124.7
C2-C3-C4: 114.6
C3-C4-C5: 112.0
C3-C4-C13: 110.3
C5-C4-C13: 110.7
C4-C5-C6: 114.0
C5-C6-C7: 121.2
C5-C6-C12: 120.6
C7-C6-C12: 118.3
C6-C7-C8: 121.4
C7-C8-C9: 119.0
C8-C9-Cl10: 119.4
C8-C9-C11: 121.0
Cl10-C9-C11: 119.6